## Computed tautomeric equilibria (isolated molecules, 298.15 K, ±0.018 eV)

tautomer A: tautomer B; ΔH (A to B) (eV); ΔG (A to B) (eV)
CC(C#N)CCC(N)=O: CC(C#N)CC=C(N)O; 1.000; 1.018
CC(C#N)CCC(N)=O: CC(C#N)CCC(=N)O; 0.544; 0.563